# Conformers (computed, gas phase, atoms numbered as in the SMILES, hydrogens last, machine-learned potential, ±0.4 kJ/mol)

## C[Si](C)(C)[C@H]1SCCC[C@H]1CN

{"conformer": "1", "shape": "C1-Si2-C5-S6 -165°; C9-C10-C11-N12 -55°; C10-C11-N12-H32 175°; Si2 on C5 equatorial; C11 on C10 axial", "energy_above_the_lowest_kj_per_mol": 0.00}
{"conformer": "2", "shape": "C1-Si2-C5-S6 -174°; C9-C10-C11-N12 60°; C10-C11-N12-H32 176°; Si2 on C5 equatorial; C11 on C10 axial", "energy_above_the_lowest_kj_per_mol": 6.15}
{"conformer": "3", "shape": "C1-Si2-C5-S6 33°; C9-C10-C11-N12 -174°; C10-C11-N12-H32 56°; Si2 on C5 axial; C11 on C10 equatorial", "energy_above_the_lowest_kj_per_mol": 7.61}
{"conformer": "4", "shape": "C1-Si2-C5-S6 -169°; C9-C10-C11-N12 -150°; C10-C11-N12-H32 165°; Si2 on C5 equatorial; C11 on C10 axial", "energy_above_the_lowest_kj_per_mol": 9.73}
{"conformer": "5", "shape": "C1-Si2-C5-S6 34°; C9-C10-C11-N12 -67°; C10-C11-N12-H32 63°; Si2 on C5 axial; C11 on C10 equatorial", "energy_above_the_lowest_kj_per_mol": 10.80}

## C[Si](C)(C)[C@H]1SCCC[C@@H]1CN

{"conformer": "1", "shape": "C1-Si2-C5-S6 -82°; C9-C10-C11-N12 -65°; C10-C11-N12-H32 -79°; Si2 on C5 equatorial; C11 on C10 equatorial", "energy_above_the_lowest_kj_per_mol": 0.00}
{"conformer": "2", "shape": "C1-Si2-C5-S6 150°; C9-C10-C11-N12 60°; C10-C11-N12-H32 55°; Si2 on C5 equatorial; C11 on C10 equatorial", "energy_above_the_lowest_kj_per_mol": 2.83}
{"conformer": "3", "shape": "C1-Si2-C5-S6 -73°; C9-C10-C11-N12 149°; C10-C11-N12-H32 -66°; Si2 on C5 equatorial; C11 on C10 equatorial", "energy_above_the_lowest_kj_per_mol": 5.26}
{"conformer": "4", "shape": "C1-Si2-C5-S6 -72°; C9-C10-C11-N12 140°; C10-C11-N12-H32 -63°; Si2 on C5 equatorial; C11 on C10 equatorial", "energy_above_the_lowest_kj_per_mol": 11.27}

## COCC(=C=O)CCF

{"conformer": "1", "shape": "C1-O2-C3-C4 70°; O2-C3-C4-C5 -111°; C3-C4-C7-C8 -78°; C4-C7-C8-F9 -63°", "energy_above_the_lowest_kj_per_mol": 0.00}
{"conformer": "2", "shape": "C1-O2-C3-C4 72°; O2-C3-C4-C5 -112°; C3-C4-C7-C8 -78°; C4-C7-C8-F9 179°", "energy_above_the_lowest_kj_per_mol": 2.44}
{"conformer": "3", "shape": "C1-O2-C3-C4 70°; O2-C3-C4-C5 -125°; C3-C4-C7-C8 54°; C4-C7-C8-F9 61°", "energy_above_the_lowest_kj_per_mol": 3.97}
{"conformer": "4", "shape": "C1-O2-C3-C4 -176°; O2-C3-C4-C5 -109°; C3-C4-C7-C8 -78°; C4-C7-C8-F9 178°", "energy_above_the_lowest_kj_per_mol": 4.68}
{"conformer": "5", "shape": "C1-O2-C3-C4 173°; O2-C3-C4-C5 108°; C3-C4-C7-C8 -81°; C4-C7-C8-F9 62°", "energy_above_the_lowest_kj_per_mol": 6.97}